# Conformers (calculated, isolated molecules, atoms numbered as in the SMILES, hydrogens last, machine-learned potential, ±0.1 kcal/mol)

## CCO[C@]1(C)CC[C@H]2COCC[C@H]21

{"conformer": "1", "shape": "C1-C2-O3-C4 168°; C2-O3-C4-C5 52°; C7 on C8 axial; C4 on C13 equatorial", "delta_e_kcal_per_mol": 0.00}
{"conformer": "2", "shape": "C1-C2-O3-C4 -167°; C2-O3-C4-C5 -53°; C7 on C8 axial; C4 on C13 equatorial", "delta_e_kcal_per_mol": 0.08}
{"conformer": "3", "shape": "C1-C2-O3-C4 -118°; C2-O3-C4-C5 62°; C7 on C8 axial; C4 on C13 equatorial", "delta_e_kcal_per_mol": 1.23}
{"conformer": "4", "shape": "C1-C2-O3-C4 -174°; C2-O3-C4-C5 -176°; C7 on C8 axial; C4 on C13 equatorial", "delta_e_kcal_per_mol": 2.95}
{"conformer": "5", "shape": "C1-C2-O3-C4 -70°; C2-O3-C4-C5 -36°; C7 on C8 axial; C4 on C13 equatorial", "delta_e_kcal_per_mol": 2.97}

## CCO[C@]1(C)CC[C@H]2COCC[C@@H]21

{"conformer": "1", "shape": "C1-C2-O3-C4 167°; C2-O3-C4-C5 51°; C7 on C8 equatorial; C4 on C13 equatorial", "delta_e_kcal_per_mol": 0.00}
{"conformer": "2", "shape": "C1-C2-O3-C4 -166°; C2-O3-C4-C5 -38°; C7 on C8 equatorial; C4 on C13 equatorial", "delta_e_kcal_per_mol": 1.38}
{"conformer": "3", "shape": "C1-C2-O3-C4 -66°; C2-O3-C4-C5 94°; C7 on C8 equatorial; C4 on C13 equatorial", "delta_e_kcal_per_mol": 3.21}
{"conformer": "4", "shape": "C1-C2-O3-C4 169°; C2-O3-C4-C5 51°", "delta_e_kcal_per_mol": 4.80}

## CCO[C@]1(C)CC[C@@H]2COCC[C@H]21

{"conformer": "1", "shape": "C1-C2-O3-C4 170°; C2-O3-C4-C5 55°; C7 on C8 equatorial; C4 on C13 equatorial", "delta_e_kcal_per_mol": 0.00}
{"conformer": "2", "shape": "C1-C2-O3-C4 177°; C2-O3-C4-C5 -69°; C7 on C8 equatorial; C4 on C13 equatorial", "delta_e_kcal_per_mol": 0.49}
{"conformer": "3", "shape": "C1-C2-O3-C4 -162°; C2-O3-C4-C5 -174°; C7 on C8 equatorial; C4 on C13 equatorial", "delta_e_kcal_per_mol": 0.80}
{"conformer": "4", "shape": "C1-C2-O3-C4 -110°; C2-O3-C4-C5 61°; C7 on C8 equatorial; C4 on C13 equatorial", "delta_e_kcal_per_mol": 1.56}
{"conformer": "5", "shape": "C1-C2-O3-C4 -109°; C2-O3-C4-C5 -65°; C7 on C8 equatorial; C4 on C13 equatorial", "delta_e_kcal_per_mol": 2.44}

## CCO[C@]1(C)CC[C@@H]2COCC[C@@H]21

{"conformer": "1", "shape": "C1-C2-O3-C4 -167°; C2-O3-C4-C5 -56°; C7 on C8 axial; C4 on C13 equatorial", "delta_e_kcal_per_mol": 0.00}
{"conformer": "2", "shape": "C1-C2-O3-C4 165°; C2-O3-C4-C5 60°; C7 on C8 axial; C4 on C13 equatorial", "delta_e_kcal_per_mol": 0.46}
{"conformer": "3", "shape": "C1-C2-O3-C4 171°; C2-O3-C4-C5 53°", "delta_e_kcal_per_mol": 0.78}
{"conformer": "4", "shape": "C1-C2-O3-C4 113°; C2-O3-C4-C5 -61°; C7 on C8 axial; C4 on C13 equatorial", "delta_e_kcal_per_mol": 1.70}
{"conformer": "5", "shape": "C1-C2-O3-C4 -70°; C2-O3-C4-C5 -37°; C7 on C8 axial; C4 on C13 equatorial", "delta_e_kcal_per_mol": 2.75}

## COC[C@H]1C[C@H]2CCSCN[C@]12O[C@H](C(F)(F)F)C1(N)CCCC1

{"conformer": "1", "shape": "C1-O2-C3-C4 -85°; O2-C3-C4-C5 72°; N11-C12-O13-C14 -7°; C12-O13-C14-C15 -78°; O13-C14-C15-F16 50°", "delta_e_kcal_per_mol": 0.00}
{"conformer": "2", "shape": "C1-O2-C3-C4 70°; O2-C3-C4-C5 50°; N11-C12-O13-C14 -13°; C12-O13-C14-C15 -74°; O13-C14-C15-F16 162°", "delta_e_kcal_per_mol": 0.68}
{"conformer": "3", "shape": "C1-O2-C3-C4 180°; O2-C3-C4-C5 -174°; N11-C12-O13-C14 -80°; C12-O13-C14-C15 -124°; O13-C14-C15-F16 160°", "delta_e_kcal_per_mol": 0.73}
{"conformer": "4", "shape": "C1-O2-C3-C4 83°; O2-C3-C4-C5 70°; N11-C12-O13-C14 -80°; C12-O13-C14-C15 -123°; O13-C14-C15-F16 44°", "delta_e_kcal_per_mol": 1.66}
{"conformer": "5", "shape": "C1-O2-C3-C4 -178°; O2-C3-C4-C5 71°; N11-C12-O13-C14 -78°; C12-O13-C14-C15 -131°; O13-C14-C15-F16 48°; hydrogen bond N11-H···N20 1.99 Å", "delta_e_kcal_per_mol": 2.23}

## COC[C@H]1C[C@H]2CCSCN[C@@]12O[C@@H](C(F)(F)F)C1(N)CCCC1

{"conformer": "1", "shape": "C1-O2-C3-C4 177°; O2-C3-C4-C5 -52°; N11-C12-O13-C14 77°; C12-O13-C14-C15 120°; O13-C14-C15-F16 -167°; hydrogen bond N11-H···O2 2.11 Å; hydrogen bond N20-H···N11 2.18 Å", "delta_e_kcal_per_mol": 0.00}
{"conformer": "2", "shape": "C1-O2-C3-C4 -179°; O2-C3-C4-C5 -162°; N11-C12-O13-C14 -173°; C12-O13-C14-C15 107°; O13-C14-C15-F16 -167°", "delta_e_kcal_per_mol": 0.26}
{"conformer": "3", "shape": "C1-O2-C3-C4 178°; O2-C3-C4-C5 -52°; N11-C12-O13-C14 39°; C12-O13-C14-C15 75°; O13-C14-C15-F16 -75°; hydrogen bond N11-H···O2 2.11 Å", "delta_e_kcal_per_mol": 0.53}
{"conformer": "4", "shape": "C1-O2-C3-C4 177°; O2-C3-C4-C5 -50°; N11-C12-O13-C14 81°; C12-O13-C14-C15 112°; O13-C14-C15-F16 -159°; hydrogen bond N11-H···O2 2.10 Å", "delta_e_kcal_per_mol": 0.72}
{"conformer": "5", "shape": "C1-O2-C3-C4 -179°; O2-C3-C4-C5 -163°; N11-C12-O13-C14 -172°; C12-O13-C14-C15 108°; O13-C14-C15-F16 -175°", "delta_e_kcal_per_mol": 3.18}